# Reaction enthalpies from bond strengths, calculated (isolated molecules, 298.15 K, bond dissociation enthalpies in kJ/mol, machine-learned potential, ±1.9 kJ/mol)

CCCC=CCCl + methane, C -> CCCCC=CCCl + hydrogen, [H][H]: ΔH 52.8 kJ/mol
  broken: C-H in CCCC=CCCl 424.1, C-H in methane, C 438.0
  formed: C-C in CCCCC=CCCl 373.9, H-H in hydrogen, [H][H] 435.4

CCCC=CCF + ammonia, N -> CCCC=CN + fluoromethane, CF: ΔH 30.0 kJ/mol
  broken: C-C in CCCC=CCF 428.9, N-H in ammonia, N 448.6
  formed: C-N in CCCC=CN 424.8, C-H in fluoromethane, CF 422.7